Calculated forces (eV/Å, ±0.009) and positions (Å), distorted molecules. Atoms in the order of the SMILES, hydrogens last

C=C(C)CC(=O)[C@H](O)F

Energy above the relaxed shape: 0.344 eV

18
forces, positions
C -0.043 0.026 0.029 0.600 0.893 -1.877
C 0.044 0.034 -0.071 0.081 1.041 -0.656
C -0.013 -0.005 0.009 -1.257 1.670 -0.410
C -0.101 -0.090 -0.132 0.824 0.560 0.569
C 0.199 0.076 1.037 0.116 -0.630 1.158
O -0.367 0.384 0.276 -0.555 -0.595 2.165
C 0.074 0.706 -5.952 0.288 -1.982 0.539
O -0.431 -0.467 1.470 -0.549 -2.915 0.955
F 0.735 -0.335 0.758 1.614 -2.312 0.618
H 0.006 -0.002 0.012 0.065 1.229 -2.754
H 0.017 -0.012 -0.007 1.570 0.439 -2.024
H -0.001 -0.008 -0.004 -1.151 2.562 0.210
H 0.005 0.010 -0.004 -1.918 0.989 0.130
H 0.003 0.003 0.005 -1.736 1.949 -1.345
H 0.003 -0.007 -0.008 1.837 0.265 0.302
H -0.025 -0.046 0.005 0.855 1.339 1.332
H 0.251 0.102 2.298 0.123 -1.901 -0.644
H -0.359 -0.368 0.279 -0.794 -2.609 1.840

CC#C[C@H]1C(=O)NC(=O)[C@H]1O

Energy above the relaxed shape: 0.473 eV

18
forces, positions
C 0.006 -0.010 0.022 -0.985 3.124 0.344
C -0.003 -0.011 0.003 -0.676 1.708 0.513
C 0.006 -0.019 0.008 -0.459 0.532 0.676
C 0.363 0.192 0.041 -0.133 -0.885 0.808
C 9.358 2.819 -1.248 -1.032 -1.688 -0.139
O -10.440 -3.000 1.722 -2.080 -1.993 0.026
N 0.776 0.031 -0.480 -0.284 -1.942 -1.273
C -0.206 -0.081 -0.066 1.038 -1.520 -1.200
O 0.086 0.018 -0.023 1.814 -1.483 -2.115
C 0.009 0.039 0.032 1.290 -1.166 0.271
O 0.022 0.019 0.000 2.239 -0.175 0.480
H -0.002 0.005 -0.010 -1.289 3.561 1.293
H 0.003 0.007 -0.008 -0.116 3.668 -0.020
H -0.008 0.011 -0.008 -1.795 3.253 -0.370
H -0.006 -0.013 0.011 -0.279 -1.221 1.831
H 0.020 0.011 -0.001 -0.683 -2.344 -2.107
H 0.008 -0.001 -0.001 1.673 -2.072 0.742
H 0.009 -0.017 0.004 1.848 0.669 0.225

COC1=CCCC1

Energy above the relaxed shape: 0.367 eV

17
forces, positions
C 0.015 0.011 0.003 1.155 1.908 1.509
O -0.001 0.007 0.010 -0.126 1.357 1.265
C 0.009 0.020 0.007 -0.142 0.349 0.368
C 0.039 -0.026 -0.011 0.864 -0.204 -0.322
C 0.013 0.102 0.030 0.355 -1.354 -1.154
C 3.049 5.286 0.027 -1.173 -1.148 -1.140
C 0.058 0.076 -0.038 -1.464 -0.309 0.113
H 0.001 -0.011 -0.012 1.019 2.702 2.235
H -0.005 0.006 -0.003 1.829 1.149 1.910
H -0.010 -0.004 0.014 1.581 2.314 0.589
H -0.018 0.000 0.008 1.905 0.073 -0.259
H 0.013 0.005 -0.017 0.755 -1.356 -2.167
H -0.008 -0.016 0.002 0.632 -2.311 -0.702
H 0.066 0.089 0.022 -1.462 -0.580 -2.024
H -3.215 -5.531 -0.055 -1.658 -1.974 -1.154
H -0.003 0.004 0.007 -2.259 0.422 -0.033
H -0.004 -0.020 0.006 -1.742 -0.925 0.971

CSCC(=O)C[C@H](O)CC(=O)O

Energy above the relaxed shape: 0.336 eV

24
forces, positions
C 1.119 0.113 -1.833 0.873 2.594 -0.923
S 0.098 0.234 0.275 0.715 1.113 -1.988
C -0.600 -0.590 0.237 2.063 0.095 -1.309
C -0.713 -0.758 -1.111 1.614 -0.334 0.085
O 0.461 0.655 0.734 1.960 0.257 1.071
C -0.681 -0.393 -0.005 0.641 -1.490 0.166
C -0.033 0.953 -2.305 -0.350 -1.406 1.369
O -0.439 0.036 -0.263 -1.100 -2.580 1.472
C -0.548 -2.850 2.048 -1.231 -0.110 1.239
C -1.617 0.728 -1.567 -2.126 -0.160 0.082
O 0.564 0.705 0.789 -2.443 -1.131 -0.588
O 0.930 -1.075 0.492 -2.695 1.074 -0.186
H -0.093 -0.271 1.320 0.853 2.314 0.089
H -0.907 -0.298 0.261 1.847 3.091 -1.163
H -0.051 0.094 0.023 0.040 3.237 -1.179
H 0.464 0.268 -0.273 2.968 0.661 -1.195
H 0.031 0.536 0.455 2.170 -0.765 -2.001
H 0.297 0.224 0.205 0.063 -1.624 -0.762
H 0.020 0.053 0.080 1.231 -2.405 0.280
H 0.647 0.135 1.533 0.248 -1.315 2.219
H 0.150 -0.104 0.287 -1.681 -2.585 0.694
H 0.387 0.178 -0.904 -1.877 -0.122 2.164
H 0.851 1.415 -0.178 -0.646 0.751 1.298
H -0.338 0.014 -0.300 -3.213 0.924 -0.978

C=CCN(C=O)CC1CCC1

Energy above the relaxed shape: 8.209 eV

26
forces, positions
C -28.011 -8.790 8.516 -2.361 -0.055 -2.628
C 25.938 8.577 -7.247 -1.312 0.197 -2.753
C 0.722 -4.336 -3.474 -0.055 -0.041 -2.016
N -0.296 7.475 -5.176 -0.143 -0.800 -0.791
C 3.747 1.253 -9.028 -0.297 -2.066 -0.786
O -2.482 -7.655 10.389 -0.378 -2.611 0.173
C 1.343 -4.550 7.457 -0.635 0.098 0.127
C 3.991 6.171 -0.482 0.521 0.500 0.972
C -3.038 -0.772 0.903 1.561 -0.350 1.732
C 1.275 0.670 -0.746 1.625 0.644 2.931
C 3.235 2.293 0.896 0.296 1.289 2.270
H 0.646 -0.061 -0.379 -3.304 0.164 -3.122
H -0.005 1.187 -2.468 -2.592 -0.650 -1.554
H 0.773 -0.414 1.475 -1.158 0.740 -3.768
H -0.924 -0.210 0.967 0.568 -0.626 -2.791
H 1.153 2.585 1.439 0.590 0.749 -2.126
H -1.103 -0.168 0.090 0.151 -2.493 -1.739
H -1.857 2.112 -1.663 -1.220 0.900 -0.065
H -0.009 1.281 -1.274 -1.158 -0.597 0.916
H -1.908 -2.858 1.137 1.262 1.461 0.334
H 0.716 -0.501 -0.185 0.918 -1.168 2.094
H 1.192 -0.574 -0.467 2.406 -0.676 1.206
H 0.377 1.674 -2.913 1.570 0.134 4.044
H -2.278 -1.579 1.432 2.576 1.363 2.672
H -2.810 -1.089 1.591 -0.492 0.964 2.813
H -0.389 -1.727 -0.792 0.342 2.437 2.372

C#CC[C@H]1CC[C@H]([C@@H]2CO2)C1=O

Energy above the relaxed shape: 0.498 eV

24
forces, positions
C -1.409 0.948 -0.918 3.607 -0.741 -1.072
C 1.116 -0.721 0.480 2.701 -0.103 -1.582
C -0.236 -1.044 -0.132 1.571 0.635 -2.141
C -0.292 1.094 0.206 0.309 0.382 -1.341
C -0.973 -1.997 -1.402 -0.150 -1.015 -1.130
C 1.289 -0.721 1.162 -1.092 -0.974 0.084
C 0.725 0.023 0.047 -0.373 -0.006 1.038
C 0.814 -0.280 -0.290 -1.213 0.755 2.025
C -0.462 1.831 1.917 -2.466 0.210 2.515
O -0.746 0.095 0.254 -2.423 1.223 1.484
C -2.853 -5.683 -0.765 0.391 0.965 0.067
O 3.046 5.337 1.645 0.960 1.897 0.396
H 0.420 -0.258 0.292 4.415 -1.314 -0.731
H 0.348 1.116 -0.018 1.763 1.675 -2.100
H 0.091 -0.012 0.193 1.417 0.362 -3.192
H -0.097 -0.092 -0.320 -0.504 0.983 -1.760
H 0.740 0.500 1.063 -0.700 -1.430 -2.039
H -0.390 0.297 0.146 0.718 -1.682 -0.970
H 0.018 0.525 -0.620 -1.227 -1.957 0.587
H -0.682 0.293 -0.206 -2.046 -0.578 -0.185
H -0.581 0.277 -0.629 0.436 -0.524 1.625
H -0.174 -0.046 -0.082 -0.657 1.467 2.636
H -0.306 -1.065 -0.564 -2.811 -0.739 2.229
H 0.593 -0.417 -1.458 -2.871 0.569 3.517

COC/C=C/C=C/SC

Energy above the relaxed shape: 6.828 eV

21
forces, positions
C 3.192 -7.486 8.173 1.260 3.276 1.180
O -11.301 3.997 -7.478 0.309 3.668 0.568
C 2.700 8.567 -4.700 -0.243 2.730 -0.489
C -1.163 -1.918 3.187 -0.857 1.574 -0.149
C -5.542 -4.894 2.467 -0.228 0.450 -0.373
C -5.789 15.941 4.653 -0.916 -0.968 -0.054
C 5.477 -13.313 -5.862 -0.481 -2.024 -0.323
S 0.690 1.585 -0.211 -1.370 -3.600 -0.018
C -2.736 0.196 14.676 0.042 -4.631 -0.323
H 0.616 1.483 1.579 1.513 3.885 1.977
H 3.793 -1.330 -2.191 2.062 3.041 0.640
H 1.999 1.984 -0.995 0.830 2.189 1.800
H 0.566 -1.091 2.793 -0.864 3.416 -1.303
H 0.204 -1.356 0.518 0.608 2.735 -1.196
H -0.514 -0.488 -0.250 -1.624 1.691 0.606
H 4.387 -0.089 -3.273 0.473 0.332 -1.036
H 1.816 -0.674 -0.747 -1.912 -0.775 0.517
H -1.454 -0.029 2.328 0.369 -2.120 -1.162
H -0.175 0.626 -1.325 0.813 -4.479 0.478
H 4.090 0.146 -13.256 0.263 -4.631 -1.166
H -0.855 -1.856 -0.089 -0.251 -5.576 0.009

Nc1ccc(-c2ccc(CCO)o2)cc1

Energy above the relaxed shape: 0.289 eV

28
forces, positions
N 0.011 -0.009 -0.022 -4.530 0.372 -2.593
C 0.271 0.021 0.131 -3.304 0.473 -1.934
C 1.627 0.686 0.174 -2.332 1.373 -2.375
C -4.810 -4.536 2.218 -1.036 1.489 -1.785
C 0.452 1.196 -1.041 -0.784 0.595 -0.680
C -0.027 -0.106 0.097 0.518 0.666 -0.037
C -0.004 -0.018 0.026 1.643 1.398 -0.275
C 0.027 0.015 -0.011 2.595 1.011 0.721
C 0.014 -0.022 0.015 1.988 0.078 1.499
C -0.007 0.007 0.015 2.436 -0.755 2.642
C -0.008 0.003 -0.017 2.698 -2.198 2.217
O 0.017 -0.005 0.003 3.747 -2.288 1.273
O 0.028 0.005 0.026 0.722 -0.147 1.041
C 0.004 0.207 -0.222 -1.758 -0.305 -0.245
C -0.017 0.021 -0.038 -2.999 -0.367 -0.862
H -0.004 0.025 -0.013 -4.816 1.210 -3.070
H 0.014 0.008 0.007 -5.276 0.000 -2.029
H -0.164 -0.009 -0.086 -2.548 2.029 -3.207
H 2.545 2.484 -1.250 -0.362 2.144 -2.111
H 0.009 0.002 -0.002 1.779 2.122 -1.058
H -0.013 -0.006 0.002 3.597 1.383 0.850
H 0.001 -0.001 0.000 3.353 -0.329 3.045
H 0.003 0.001 -0.006 1.678 -0.742 3.428
H 0.008 -0.006 0.005 3.014 -2.785 3.077
H 0.001 0.006 0.003 1.778 -2.637 1.822
H -0.008 0.001 -0.002 3.536 -1.694 0.546
H 0.036 0.034 -0.017 -1.541 -0.962 0.585
H -0.006 -0.006 0.007 -3.738 -1.077 -0.513